**Calculated reaction enthalpies from bond strengths (isolated molecules, 298.15 K, bond dissociation enthalpies in kJ/mol, ±1.8 kJ/mol)**

NC1CS1 + Cl -> ClC1CS1 + N; broken C-N in NC1CS1 380.9, Cl-H in Cl 431.1; formed C-Cl in ClC1CS1 348.5, N-H in N 448.6; ΔH 812.0 - 797.1 = 14.9 kJ/mol

O=C(O)CC1CS1 + ClCl -> Cl + O=C(O)C(Cl)C1CS1; broken H-C in O=C(O)CC1CS1 379.1, Cl-Cl in ClCl 242.0; formed H-Cl in Cl 431.1, C-Cl in O=C(O)C(Cl)C1CS1 297.3; ΔH 621.1 - 728.4 = -107.3 kJ/mol